## Heats of reaction (calculated, gas phase, 298.15 K, ±0.7 kcal/mol)

reaction: reaction enthalpy (kcal/mol); Gibbs energy of reaction (kcal/mol); log10 K
CCC1CC(C(=O)O)CCC1Cl + Cl -> CCC1CCCC(C(=O)O)C1 + ClCl: 31.9; 30.9; -22.7
CC(Cl)C1CCCC(C(=O)O)C1 + Cl -> CCC1CCCC(C(=O)O)C1 + ClCl: 31.5; 30.4; -22.3
CC + CC1CCCC(C(=O)O)C1 -> CCC1CCCC(C(=O)O)C1 + C: -2.1; -1.4; 1.0
CCC1CCCCC1 + O=C=O -> CCC1CCCC(C(=O)O)C1: 5.0; 15.6; -11.5
CCC1CCCC(C(=O)O)C1 + CO -> CCC1CCCC(C(=O)OC)C1 + O: -4.9; -3.7; 2.7
CCC1CCCC(C)C1 + COC=O -> CCC1CCCC(C(=O)OC)C1 + C: -8.9; -7.0; 5.1
CC + COC(=O)C1CCCC(C)C1 -> CCC1CCCC(C(=O)OC)C1 + C: -2.1; -1.3; 1.0
COC(=O)C1CCCC(C(C)Cl)C1 + Cl -> CCC1CCCC(C(=O)OC)C1 + ClCl: 31.4; 30.4; -22.3
CC + CCC1CCCC(C(C)C)C1 -> CCC1CCCC(C(C)(C)C)C1 + C: -3.9; -2.3; 1.7
CC(C)(C)C1CCCC(CCCl)C1 + Cl -> CCC1CCCC(C(C)(C)C)C1 + ClCl: 29.3; 28.4; -20.9
CC + CC1CCCC(C(C)(C)C)C1 -> CCC1CCCC(C(C)(C)C)C1 + C: -2.1; -1.4; 1.0
CCC1CCCC(C(C)(C)CCl)C1 + Cl -> CCC1CCCC(C(C)(C)C)C1 + ClCl: 29.4; 28.6; -21.0